## Calculated bond dissociation enthalpies (isolated molecules, 298.15 K, machine-learned potential, ±0.02 eV)

### CC(=O)NCO[SiH3]

| bond | radicals formed | bond dissociation enthalpy (eV) |
| --- | --- | --- |
| C-C | [CH3] + O=[C]NCO[SiH3] | 3.861 |
| C-N | C[C]=O + [NH]CO[SiH3] | 4.141 |
| C-N | CC([NH])=O + [CH2]O[SiH3] | 4.142 |
| C-O | [CH2]NC(C)=O + [O][SiH3] | 3.993 |
| O-Si | CC(=O)NC[O] + [SiH3] | 4.839 |
| C-H | [CH2]C(=O)NCO[SiH3] + [H] | 4.193 |
| N-H | CC(=O)[N]CO[SiH3] + [H] | 4.659 |
| C-H | CC(=O)N[CH]O[SiH3] + [H] | 4.052 |
| Si-H | CC(=O)NCO[SiH2] + [H] | 3.953 |

### C=CC1CC2CCCC1C2

| bond | radicals formed | bond dissociation enthalpy (eV) |
| --- | --- | --- |
| C-C | [CH]=C + [CH]1CC2CCCC1C2 | 4.260 |
| C-H | [CH]=CC1CC2CCCC1C2 + [H] | 4.813 |
| C-H | C=[C]C1CC2CCCC1C2 + [H] | 4.665 |
| C-H | C=C[C]1CC2CCCC1C2 + [H] | 3.521 |
| C-H | C=CC1[CH]C2CCCC1C2 + [H] | 4.252 |
| C-H | C=CC1C[C]2CCCC1C2 + [H] | 4.446 |
| C-H | C=CC1CC2[CH]CCC1C2 + [H] | 4.292 |
| C-H | C=CC1CC2C[CH]CC1C2 + [H] | 4.225 |
| C-H | C=CC1CC2CC[CH]C1C2 + [H] | 4.289 |
| C-H | C=CC1CC2CCC[C]1C2 + [H] | 4.464 |
| C-H | C=CC1CC2[CH]C1CCC2 + [H] | 4.384 |